Reaction enthalpies from bond strengths (calculated, gas phase, 298.15 K, bond dissociation enthalpies in kJ/mol, machine-learned potential, ±2 kJ/mol)

CSC1CCN(Cl)CC1 + N (ammonia) -> NCl + CSC1CCNCC1: ΔH 41 kJ/mol
  broken: Cl-N in CSC1CCN(Cl)CC1 246, N-H in N (ammonia) 449
  formed: Cl-N in NCl 256, N-H in CSC1CCNCC1 398